Relaxed molecules: calculated positions (Å); atoms in the order of the SMILES, hydrogens last

COCCC(=O)C(=O)CBr

atom x y z
C1 1.945 -0.916 -1.121
O2 0.752 -0.164 -1.035
C3 0.980 1.119 -0.480
C4 -0.377 1.789 -0.365
C5 -1.421 0.803 0.097
O6 -2.541 0.746 -0.354
C7 -1.025 -0.150 1.229
O8 -0.307 0.236 2.118
C9 -1.639 -1.520 1.116
Br10 -1.128 -2.683 2.554
H11 2.671 -0.423 -1.773
H12 2.390 -1.055 -0.133
H13 1.687 -1.885 -1.540
H14 1.647 1.700 -1.123
H15 1.447 1.018 0.504
H16 -0.326 2.610 0.351
H17 -0.718 2.180 -1.322
H18 -1.315 -1.970 0.180
H19 -2.722 -1.435 1.100

C=CC[C@H](O)/C=C/NC(C)=O

atom x y z
C1 -2.390 -0.924 2.281
C2 -2.624 -0.120 1.245
C3 -2.771 -0.583 -0.168
C4 -1.738 0.039 -1.100
O5 -2.111 -0.366 -2.416
C6 -0.344 -0.392 -0.781
C7 0.633 0.484 -0.543
N8 1.945 0.132 -0.238
C9 2.924 1.068 -0.015
C10 4.295 0.507 0.266
O11 2.704 2.261 -0.064
H12 -2.297 -0.538 3.285
H13 -2.294 -1.993 2.146
H14 -2.714 0.948 1.417
H15 -3.757 -0.312 -0.554
H16 -2.686 -1.670 -0.224
H17 -1.796 1.131 -1.015
H18 -1.409 -0.095 -3.011
H19 -0.157 -1.461 -0.756
H20 0.477 1.553 -0.560
H21 2.184 -0.841 -0.177
H22 4.734 1.061 1.090
H23 4.281 -0.554 0.503
H24 4.918 0.665 -0.613

C=C(C)C/C=C/Br

atom x y z
C1 -1.281 -1.204 1.443
C2 -0.859 -0.413 0.455
C3 -1.438 0.945 0.203
C4 0.252 -0.843 -0.471
C5 1.492 -0.020 -0.267
C6 2.003 0.757 -1.214
Br7 3.547 1.805 -0.949
H8 -2.070 -0.891 2.113
H9 -0.851 -2.183 1.602
H10 -1.876 0.994 -0.796
H11 -0.664 1.712 0.247
H12 -2.209 1.188 0.931
H13 0.484 -1.895 -0.291
H14 -0.075 -0.749 -1.510
H15 1.961 -0.062 0.709
H16 1.588 0.853 -2.206